Reaction enthalpies from bond strengths (computed, isolated molecules, 298.15 K, bond dissociation enthalpies in kcal/mol, ±0.5 kcal/mol)

CN(C)c1cscc1C(N)=O + C (methane) → Cc1cscc1C(N)=O + CNC (dimethylamine); broken C-N in CN(C)c1cscc1C(N)=O 97.6, C-H in C (methane) 104.7; formed C-C in Cc1cscc1C(N)=O 105.0, N-H in CNC (dimethylamine) 93.8; ΔH 202.3 - 198.8 = 3.5 kcal/mol